# Bond strengths (calculated, gas phase, 298.15 K, from a machine-learned potential, ±0.02 eV)

## O=CC1CCC(CCl)CC1

| bond | radicals formed | bond dissociation enthalpy (eV) |
| --- | --- | --- |
| C-C | [CH]=O + ClCC1CC[CH]CC1 | 3.588 |
| C-C | O=CC1CC[CH]CC1 + [CH2]Cl | 3.836 |
| C-Cl | [CH2]C1CCC(C=O)CC1 + [Cl] | 3.698 |
| C-H | O=[C]C1CCC(CCl)CC1 + [H] | 3.871 |
| C-H | O=C[C]1CCC(CCl)CC1 + [H] | 3.777 |
| C-H | O=CC1[CH]CC(CCl)CC1 + [H] | 4.315 |
| C-H | O=CC1C[CH]C(CCl)CC1 + [H] | 4.309 |
| C-H | O=CC1CC[C](CCl)CC1 + [H] | 4.150 |
| C-H | O=CC1CCC([CH]Cl)CC1 + [H] | 4.242 |

## O=CC1CCCCC1

| bond | radicals formed | bond dissociation enthalpy (eV) |
| --- | --- | --- |
| C-C | [CH]=O + [CH]1CCCCC1 | 3.597 |
| C-H | O=[C]C1CCCCC1 + [H] | 3.866 |
| C-H | O=C[C]1CCCCC1 + [H] | 3.755 |
| C-H | O=CC1[CH]CCCC1 + [H] | 4.312 |
| C-H | O=CC1C[CH]CCC1 + [H] | 4.295 |
| C-H | O=CC1CC[CH]CC1 + [H] | 4.301 |